Calculated positions (Å) and forces (meV/Å, ±9), a distorted molecule. Atoms in the order of the SMILES, hydrogens last

C=C[C@@H](OC(C)=O)S/C=C/CC

Energy above the relaxed shape: 3291 meV

atom x y z Fx Fy Fz
C1 1.536 -1.579 3.714 1670 175 584
C2 2.054 -0.903 2.717 -1625 1190 -2748
C3 1.395 -0.637 1.356 1144 990 1326
O4 0.309 -1.316 1.362 -7382 -4696 -912
C5 -0.222 -2.045 0.045 -4579 526 10413
C6 -1.510 -2.842 0.315 2212 -214 647
O7 0.561 -2.055 -0.715 6319 -691 -9133
S8 0.853 1.108 1.109 1696 702 2531
C9 0.404 1.064 -0.493 -1233 816 -2950
C10 -0.662 1.868 -0.910 3987 -4244 -1982
C11 -0.968 1.912 -2.365 -2024 2009 445
C12 -0.935 3.409 -2.783 -2504 -2407 -3451
H13 0.675 -2.159 3.576 -1116 -502 108
H14 2.144 -1.612 4.610 -423 -273 164
H15 2.875 -0.308 2.634 2846 1206 1339
H16 2.009 -0.928 0.549 1336 2 -1061
H17 -1.368 -3.558 1.159 462 436 -865
H18 -2.236 -2.204 0.696 -1468 1274 159
H19 -1.766 -3.350 -0.592 -331 -166 -336
H20 1.090 0.478 -1.223 -1429 1186 1073
H21 -1.303 2.291 -0.245 -1562 1316 1920
H22 -1.991 1.568 -2.538 -40 -219 86
H23 -0.335 1.309 -2.964 820 -401 -387
H24 -1.257 3.561 -3.878 343 -428 1434
H25 0.037 3.642 -2.769 3495 1646 412
H26 -1.571 4.032 -2.232 -612 770 1181